# Computed bond dissociation enthalpies (isolated molecules, 298.15 K, ±1.9 kJ/mol)

## COCC=CC1CC1

| bond | radicals formed | bond dissociation enthalpy (kJ/mol) |
| --- | --- | --- |
| C-O | methyl radical, [CH3] + [O]CC=CC1CC1 | 350 |
| C-O | methoxy radical, C[O] + [CH2]C=CC1CC1 | 286 |
| C-C | [CH2]OC + [CH]=CC1CC1 | 404 |
| C-C | [CH]=CCOC + [CH]1CC1 | 461 |
| C-H | [CH2]OCC=CC1CC1 + hydrogen atom, [H] | 402 |
| C-H | CO[CH]C=CC1CC1 + hydrogen atom, [H] | 337 |
| C-H | COC[C]=CC1CC1 + hydrogen atom, [H] | 457 |
| C-H | COCC=[C]C1CC1 + hydrogen atom, [H] | 447 |
| C-H | COCC=C[C]1CC1 + hydrogen atom, [H] | 398 |
| C-H | COCC=CC1[CH]C1 + hydrogen atom, [H] | 455 |

## COCC=CCC#N

| bond | radicals formed | bond dissociation enthalpy (kJ/mol) |
| --- | --- | --- |
| C-O | methyl radical, [CH3] + N#CCC=CC[O] | 351 |
| C-O | methoxy radical, C[O] + [CH2]C=CCC#N | 299 |
| C-C | [CH2]OC + [CH]=CCC#N | 415 |
| C-C | [CH]=CCOC + [CH2]C#N | 398 |
| C-C | [CH2]C=CCOC + [C]#N | 446 |
| C-H | [CH2]OCC=CCC#N + hydrogen atom, [H] | 405 |
| C-H | CO[CH]C=CCC#N + hydrogen atom, [H] | 339 |
| C-H | COC[C]=CCC#N + hydrogen atom, [H] | 464 |
| C-H | COCC=[C]CC#N + hydrogen atom, [H] | 467 |
| C-H | COCC=C[CH]C#N + hydrogen atom, [H] | 340 |

## COCC=CCF

| bond | radicals formed | bond dissociation enthalpy (kJ/mol) |
| --- | --- | --- |
| C-O | methyl radical, [CH3] + [O]CC=CCF | 350 |
| C-O | methoxy radical, C[O] + [CH2]C=CCF | 296 |
| C-C | [CH2]OC + [CH]=CCF | 411 |
| C-C | [CH]=CCOC + [CH2]F | 430 |
| C-F | [CH2]C=CCOC + fluorine atom, [F] | 409 |
| C-H | [CH2]OCC=CCF + hydrogen atom, [H] | 404 |
| C-H | CO[CH]C=CCF + hydrogen atom, [H] | 337 |
| C-H | COC[C]=CCF + hydrogen atom, [H] | 461 |
| C-H | COCC=[C]CF + hydrogen atom, [H] | 464 |
| C-H | COCC=C[CH]F + hydrogen atom, [H] | 353 |

## COCC=CCl

| bond | radicals formed | bond dissociation enthalpy (kJ/mol) |
| --- | --- | --- |
| C-O | methyl radical, [CH3] + [O]CC=CCl | 351 |
| C-O | methoxy radical, C[O] + [CH2]C=CCl | 288 |
| C-C | [CH2]OC + [CH]=CCl | 410 |
| C-Cl | [CH]=CCOC + chlorine atom, [Cl] | 398 |
| C-H | [CH2]OCC=CCl + hydrogen atom, [H] | 404 |
| C-H | CO[CH]C=CCl + hydrogen atom, [H] | 333 |
| C-H | COC[C]=CCl + hydrogen atom, [H] | 459 |
| C-H | COCC=[C]Cl + hydrogen atom, [H] | 455 |

## COCC=CF

| bond | radicals formed | bond dissociation enthalpy (kJ/mol) |
| --- | --- | --- |
| C-O | methyl radical, [CH3] + [O]CC=CF | 352 |
| C-O | methoxy radical, C[O] + [CH2]C=CF | 292 |
| C-C | [CH2]OC + [CH]=CF | 419 |
| C-F | [CH]=CCOC + fluorine atom, [F] | 518 |
| C-H | [CH2]OCC=CF + hydrogen atom, [H] | 403 |
| C-H | CO[CH]C=CF + hydrogen atom, [H] | 341 |
| C-H | COC[C]=CF + hydrogen atom, [H] | 471 |
| C-H | COCC=[C]F + hydrogen atom, [H] | 471 |

## COCC=CN(C)C

| bond | radicals formed | bond dissociation enthalpy (kJ/mol) |
| --- | --- | --- |
| C-O | methyl radical, [CH3] + CN(C)C=CC[O] | 350 |
| C-O | methoxy radical, C[O] + [CH2]C=CN(C)C | 291 |
| C-C | [CH2]OC + [CH]=CN(C)C | 412 |
| C-N | [CH]=CCOC + C[N]C | 403 |
| C-N | C[N]C=CCOC + methyl radical, [CH3] | 284 |
| C-H | [CH2]OCC=CN(C)C + hydrogen atom, [H] | 401 |
| C-H | CO[CH]C=CN(C)C + hydrogen atom, [H] | 340 |
| C-H | COC[C]=CN(C)C + hydrogen atom, [H] | 463 |
| C-H | COCC=[C]N(C)C + hydrogen atom, [H] | 448 |
| C-H | [CH2]N(C)C=CCOC + hydrogen atom, [H] | 380 |

## COCC=CO

| bond | radicals formed | bond dissociation enthalpy (kJ/mol) |
| --- | --- | --- |
| C-O | methyl radical, [CH3] + [O]CC=CO | 346 |
| C-O | methoxy radical, C[O] + [CH2]C=CO | 301 |
| C-C | [CH2]OC + [CH]=CO | 423 |
| C-O | [CH]=CCOC + hydroxyl radical, [OH] | 470 |
| C-H | [CH2]OCC=CO + hydrogen atom, [H] | 408 |
| C-H | CO[CH]C=CO + hydrogen atom, [H] | 339 |
| C-H | COC[C]=CO + hydrogen atom, [H] | 474 |
| C-H | COCC=[C]O + hydrogen atom, [H] | 465 |
| O-H | COCC=C[O] + hydrogen atom, [H] | 362 |

## COCC=COc1ccccc1

| bond | radicals formed | bond dissociation enthalpy (kJ/mol) |
| --- | --- | --- |
| C-O | methyl radical, [CH3] + [O]CC=COc1ccccc1 | 351 |
| C-O | methoxy radical, C[O] + [CH2]C=COc1ccccc1 | 289 |
| C-C | [CH2]OC + [CH]=COc1ccccc1 | 419 |
| C-O | [CH]=CCOC + phenoxy radical, [O]c1ccccc1 | 334 |
| C-O | COCC=C[O] + phenyl radical, [c]1ccccc1 | 326 |
| C-H | [CH2]OCC=COc1ccccc1 + hydrogen atom, [H] | 402 |
| C-H | CO[CH]C=COc1ccccc1 + hydrogen atom, [H] | 338 |
| C-H | COC[C]=COc1ccccc1 + hydrogen atom, [H] | 471 |
| C-H | COCC=[C]Oc1ccccc1 + hydrogen atom, [H] | 453 |
| C-H | COCC=COc1[c]cccc1 + hydrogen atom, [H] | 474 |
| C-H | COCC=COc1c[c]ccc1 + hydrogen atom, [H] | 471 |
| C-H | COCC=COc1cc[c]cc1 + hydrogen atom, [H] | 476 |